## Calculated geometry (isolated molecules, Å, at the energy minimum)

### C#C[C@@H](OCC)C(C)(C)c1cnnc2ocnc12, C13H15N3O2

33
C#C[C@@H](OCC)C(C)(C)c1cnnc2ocnc12 C13H15N3O2
O 1.1439 0.9646 -0.0559
N 0.8101 -3.5223 -0.3597
C 2.9256 1.7255 -1.4155
H 0.8226 1.8358 -1.8937
N -1.8598 -0.7453 -1.7346
H -2.2525 -1.1778 2.0366
C 0.3485 -0.3469 2.3855
H 1.4073 -0.3438 2.1353
H -0.8612 1.1090 -0.5024
C 1.4849 1.9428 -1.0271
C -0.2888 -1.3960 0.1818
H 3.0650 0.7240 -1.8176
C -0.1995 1.0541 0.3693
H -2.6506 -0.1159 0.6789
N 0.1801 -3.6361 -1.5326
C -0.4271 2.2565 1.1870
O -1.3698 -2.5804 -2.9565
C -2.0551 -1.4194 -2.8160
C -0.9303 -1.5249 -1.0387
C -2.0022 -0.2379 1.5453
C -0.5243 -0.2451 1.1391
H 0.1150 -1.2540 2.9426
H 1.1586 -2.4931 1.3457
H -2.7113 -1.1596 -3.6284
H -2.1916 0.5770 2.2424
H 0.1480 0.5058 3.0321
C -0.6354 -2.6513 -1.8033
H 3.2229 2.4496 -2.1724
H 3.5731 1.8435 -0.5491
C 0.5832 -2.4665 0.4332
H -0.7622 4.1313 2.4179
C -0.6036 3.2538 1.8410
H 1.3367 2.9431 -0.6101

Rotational constants (GHz): 0.622, 0.319, 0.303

### CN(C)[C@@H]1N[C@@]2(N(C)C)[C@H](CCC[C@@H]2/N=N\c2nncs2)CS1, C14H25N7S2

48
CN(C)[C@@H]1N[C@@]2(N(C)C)[C@H](CCC[C@@H]2/N=N\c2nncs2)CS1 C14H25N7S2
C 2.6537 -0.3262 -0.9190
C -0.1485 2.1897 5.3361
N -0.8607 0.6690 3.8905
H 1.8633 -2.2904 -2.6254
N 0.9965 -0.8081 3.4016
H -3.2843 1.2280 -1.9671
S 0.4568 -0.5420 -3.3071
H -1.5215 -3.3933 0.4744
C -2.4414 1.9344 -2.0140
C -1.8013 1.1704 -4.1662
H -0.2015 3.0393 5.9972
H 1.7522 -2.0886 -0.1525
H 0.2242 -2.5476 -2.0243
H 0.4342 1.2636 -1.0506
N 1.1101 -0.9524 2.1717
C -2.0127 -0.9083 0.7890
H -1.5821 -0.5636 -2.0415
C 0.7096 0.1180 1.2380
H 3.9407 0.9332 0.2682
H -2.2144 0.0923 0.4175
C 1.0155 -1.8094 -2.1370
C -0.8095 0.1998 -2.1928
C 1.9455 1.0106 1.0685
N -0.2702 0.5521 -0.9036
N -1.3339 1.4070 -2.8071
H 1.6694 1.8774 0.4643
H -2.5712 0.3859 -4.2112
H 2.2348 1.4013 2.0468
H -1.8768 -0.8544 1.8762
N -0.8663 -1.4781 0.0912
C 3.0970 0.2580 0.4146
H 3.4679 -0.8982 -1.3692
H -0.3214 -2.8503 1.6512
H -0.1236 0.6979 1.6285
S 1.3167 1.3304 5.0601
C 1.4419 -1.2508 -0.7805
H 2.4260 0.4798 -1.6196
H 0.1706 -3.3178 0.0192
H -2.8825 -1.5343 0.5893
H -2.2295 2.0949 -4.5482
C 0.2531 -0.5500 -0.0866
H -2.1107 2.1486 -1.0034
H 3.4347 -0.5418 1.0765
H -2.7906 2.8556 -2.4764
N -1.1775 1.7413 4.6852
C -0.6033 -2.8175 0.5936
C 0.3988 0.3615 3.9684
H -0.9781 0.8833 -4.8146

Rotational constants (GHz): 0.412, 0.142, 0.129

### CO[C@@H](Cl)CCc1ccc(N)cc1, C10H14ClNO

27
CO[C@@H](Cl)CCc1ccc(N)cc1 C10H14ClNO
H 3.3807 -1.2268 0.9648
C 2.3015 -1.1856 0.8905
O -2.0713 1.5044 -0.9888
H -2.4767 1.3449 -3.0138
H 2.1980 0.8499 1.5261
C -0.7436 1.8545 -1.0538
C 1.5969 -2.3167 0.4737
H -3.5380 0.4558 -1.8951
C 1.6283 -0.0136 1.2046
C -0.3004 2.3976 0.2821
C -2.5136 0.7470 -2.1034
H -1.5342 -1.0193 0.6198
H -0.8798 3.2955 0.4976
C 0.2387 0.0738 1.1171
H -0.1020 1.8041 2.3288
C 0.2074 -2.2395 0.3812
C -0.4550 -1.0603 0.6997
Cl -0.4655 3.1313 -2.3292
N 2.2751 -3.4803 0.0967
H 0.7465 2.6876 0.1955
H -1.8944 -0.1449 -2.2282
H 1.7273 -4.3198 0.1871
H -0.1292 1.0171 -1.3878
C -0.4772 1.3665 1.4022
H 3.1748 -3.5893 0.5345
H -1.5394 1.1718 1.5418
H -0.3548 -3.1058 0.0563

Rotational constants (GHz): 1.216, 0.354, 0.338

### O=C[C@@H]1C[C@H](CO)CO1, C6H10O3

19
O=C[C@@H]1C[C@H](CO)CO1 C6H10O3
C 0.6439 1.5483 -0.4718
H 1.1188 2.3606 0.0827
C -0.5257 0.9569 0.3016
C 0.2168 0.0109 1.2436
H -2.1010 0.9757 -1.1546
H -1.8598 -1.4792 0.1495
H -0.8976 -0.2696 -1.4387
H 0.3757 1.9057 -1.4655
C 1.3249 -0.5243 0.3524
H -1.0740 1.7151 0.8586
H 1.5531 -1.9872 -1.2919
O -2.3507 -0.6689 -0.0192
O 0.0392 -2.5255 -0.0777
H 0.6439 0.5714 2.0735
C -1.4758 0.2350 -0.6571
C 0.9431 -1.7879 -0.3951
H -0.4065 -0.7828 1.6465
H 2.2496 -0.7290 0.9004
O 1.5821 0.4747 -0.6372

Rotational constants (GHz): 1.987, 1.858, 1.202

### C=Cc1nc(C(F)(F)F)c[nH]1, C6H5F3N2

16
C=Cc1nc(C(F)(F)F)c[nH]1 C6H5F3N2
C 0.5717 0.2378 0.4478
H -0.5773 -1.4471 -2.0645
C 2.9224 0.4458 1.2018
F -3.1837 -0.7573 -1.6884
H 3.6413 0.8490 1.8976
C -1.3358 -0.1189 -0.4376
H 1.6478 -0.9605 -0.9308
N -0.7038 0.5380 0.5820
C 1.6219 0.7245 1.3239
N 0.7689 -0.5873 -0.6227
C -2.8062 -0.0261 -0.6289
H 1.2639 1.3602 2.1211
F -3.4836 -0.4771 0.4297
H 3.3110 -0.1854 0.4135
C -0.4487 -0.8241 -1.1997
F -3.2097 1.2283 -0.8449

Rotational constants (GHz): 3.033, 0.597, 0.546